Enthalpies of isomers of C13H21F3NOPS, computed (gas phase, 298.15 K, ±1.3 kJ/mol):

| isomer | enthalpy above the lowest of these (kJ/mol) |
| --- | --- |
| CP(C)[C@@H]1[C@@H]2C[C@H](/C=N/O)C[C@H]2SCC[C@H]1C(F)(F)F | 0.0 |
| CP(C)[C@@H]1[C@@H]2C[C@H](/C=N/O)C[C@H]2SCC[C@@H]1C(F)(F)F | 6.7 |
| CP(C)[C@@H]1[C@@H]2C[C@H](/C=N\O)C[C@@H]2SCC[C@H]1C(F)(F)F | 11.9 |
| CP(C)[C@@H]1[C@@H]2C[C@@H](/C=N/O)C[C@@H]2SCC[C@@H]1C(F)(F)F | 21.5 |